## Computed bond lengths and angles (gas phase, atoms numbered as in the SMILES, hydrogens last)

### CS[C@H](CCc1noc(OC(F)(F)F)n1)c1cccc(CCO)c1

bond,length (Å)
C1-S2,1.799
S2-C3,1.816
C3-C4,1.539
C4-C5,1.530
C5-C6,1.491
C6:N7,1.303
N7:O8,1.420
O8:C9,1.323
C9-O10,1.337
O10-C11,1.378
C11-F12,1.320
C11-F13,1.314
C11-F14,1.318
C9:N15,1.284
C3-C16,1.512
C16:C17,1.394
C17:C18,1.391
C18:C19,1.391
C19:C20,1.395
C20-C21,1.502
C21-C22,1.527
C22-O23,1.414
C20:C24,1.394
N15:C6,1.384
C24:C16,1.393

angle,value (degrees)
C1-S2-C3,99.3
S2-C3-C4,108.0
S2-C3-C16,114.5
C4-C3-C16,112.1
C3-C4-C5,114.8
C4-C5-C6,114.4
C5-C6-N7,123.2
C5-C6-N15,122.1
N7-C6-N15,114.8
C6-N7-O8,103.5
N7-O8-C9,104.5
O8-C9-O10,113.2
O8-C9-N15,116.5
O10-C9-N15,130.2

### Cc1ccc(CC(N)=O)cc1

bond,length (Å)
C1-C2,1.502
C2:C3,1.393
C3:C4,1.392
C4:C5,1.394
C5-C6,1.502
C6-C7,1.526
C7-N8,1.355
C7=O9,1.216
C5:C10,1.396
C10:C11,1.389
C11:C2,1.396

angle,value (degrees)
C1-C2-C3,121.3
C1-C2-C11,120.7
C3-C2-C11,118.0
C2-C3-C4,121.0
C3-C4-C5,120.9
C4-C5-C6,121.0
C4-C5-C10,118.1
C6-C5-C10,120.8
C5-C6-C7,116.5
C6-C7-N8,116.4
C6-C7-O9,120.8
N8-C7-O9,122.7
C5-C10-C11,120.9
C10-C11-C2,121.0

### C=C[C@H](NC(C)=O)S/C=C\[Si](C)(C)C

bond,length (Å)
C1=C2,1.331
C2-C3,1.498
C3-N4,1.434
N4-C5,1.369
C5-C6,1.507
C5=O7,1.216
C3-S8,1.837
S8-C9,1.760
C9=C10,1.340
C10-Si11,1.874
Si11-C12,1.866
Si11-C13,1.872
Si11-C14,1.868

angle,value (degrees)
C1-C2-C3,124.7
C2-C3-N4,113.6
C2-C3-S8,107.1
N4-C3-S8,111.3
C3-N4-C5,121.1
N4-C5-C6,115.0
N4-C5-O7,122.6
C6-C5-O7,122.4
C3-S8-C9,98.4
S8-C9-C10,123.0
C9-C10-Si11,127.6
C10-Si11-C12,111.8
C10-Si11-C13,109.7
C10-Si11-C14,106.4

### O=C[C@H](/C=C/C1CC1)C(F)(F)F

bond,length (Å)
O1=C2,1.203
C2-C3,1.522
C3-C4,1.502
C4=C5,1.333
C5-C6,1.478
C6-C7,1.499
C7-C8,1.502
C3-C9,1.514
C9-F10,1.333
C9-F11,1.341
C9-F12,1.337
C8-C6,1.511

angle,value (degrees)
O1-C2-C3,122.7
C2-C3-C4,109.3
C2-C3-C9,109.9
C4-C3-C9,111.2
C3-C4-C5,122.6
C4-C5-C6,125.4
C5-C6-C7,121.7
C5-C6-C8,119.1
C7-C6-C8,59.9
C6-C7-C8,60.4
C7-C8-C6,59.7
C3-C9-F10,111.8
C3-C9-F11,111.5
C3-C9-F12,111.1

### N#C[C@](O)(COc1ccccc1)c1ccncc1

bond,length (Å)
N1#C2,1.156
C2-C3,1.484
C3-O4,1.405
C3-C5,1.530
C5-O6,1.409
O6-C7,1.371
C7:C8,1.393
C8:C9,1.385
C9:C10,1.394
C10:C11,1.386
C11:C12,1.395
C3-C13,1.515
C13:C14,1.389
C14:C15,1.390
C15:N16,1.335
N16:C17,1.335
C17:C18,1.390
C12:C7,1.389
C18:C13,1.390

angle,value (degrees)
N1-C2-C3,178.7
C2-C3-O4,110.3
C2-C3-C5,108.8
C2-C3-C13,110.3
O4-C3-C5,109.9
O4-C3-C13,109.1
C5-C3-C13,108.5
C3-C5-O6,106.0
C5-O6-C7,117.4
O6-C7-C8,115.6
O6-C7-C12,123.7
C8-C7-C12,120.6
C7-C8-C9,119.6
C8-C9-C10,120.5

### N#CCCOC(=O)OCC(F)F

bond,length (Å)
N1#C2,1.156
C2-C3,1.461
C3-C4,1.523
C4-O5,1.432
O5-C6,1.331
C6=O7,1.204
C6-O8,1.333
O8-C9,1.427
C9-C10,1.510
C10-F11,1.354
C10-F12,1.356

angle,value (degrees)
N1-C2-C3,178.1
C2-C3-C4,110.2
C3-C4-O5,110.1
C4-O5-C6,114.7
O5-C6-O7,126.2
O5-C6-O8,107.9
O7-C6-O8,125.9
C6-O8-C9,114.6
O8-C9-C10,111.2
C9-C10-F11,109.9
C9-C10-F12,107.5
F11-C10-F12,107.7